# Enthalpies of homolysis (calculated, gas phase, 298.15 K, some bonds left out, from a machine-learned potential, ±0.03 eV)

## CC(=O)Nc1cc(C(C)C)nc(C(F)(F)F)n1

bond	radicals formed	enthalpy of homolysis (eV)
C-C	methyl radical, [CH3] + CC(C)c1cc(N[C]=O)nc(C(F)(F)F)n1	3.895
C-N	acetyl radical, C[C]=O + CC(C)c1cc([NH])nc(C(F)(F)F)n1	3.991
C-N	CC([NH])=O + CC(C)c1c[c]nc(C(F)(F)F)n1	4.911
C-C	CC(=O)Nc1c[c]nc(C(F)(F)F)n1 + isopropyl radical, C[CH]C	4.386
C-C	C[CH]c1cc(NC(C)=O)nc(C(F)(F)F)n1 + methyl radical, [CH3]	3.372
C-C	CC(=O)Nc1cc(C(C)C)n[c]n1 + F[C](F)F	4.500
C-F	CC(=O)Nc1cc(C(C)C)nc([C](F)F)n1 + fluorine atom, [F]	5.151
C-H	[CH2]C(=O)Nc1cc(C(C)C)nc(C(F)(F)F)n1 + hydrogen atom, [H]	4.247
N-H	CC(=O)[N]c1cc(C(C)C)nc(C(F)(F)F)n1 + hydrogen atom, [H]	4.662
C-H	CC(=O)Nc1[c]c(C(C)C)nc(C(F)(F)F)n1 + hydrogen atom, [H]	4.996
C-H	C[C](C)c1cc(NC(C)=O)nc(C(F)(F)F)n1 + hydrogen atom, [H]	3.726
C-H	[CH2]C(C)c1cc(NC(C)=O)nc(C(F)(F)F)n1 + hydrogen atom, [H]	4.445

## CC(=O)Nc1cc(C=O)nc([N+](=O)[O-])n1

bond	radicals formed	enthalpy of homolysis (eV)
C-C	methyl radical, [CH3] + O=[C]Nc1cc(C=O)nc([N+](=O)[O-])n1	3.942
C-N	acetyl radical, C[C]=O + [NH]c1cc(C=O)nc([N+](=O)[O-])n1	4.041
C-N	CC([NH])=O + O=Cc1c[c]nc([N+](=O)[O-])n1	4.977
C-C	CC(=O)Nc1c[c]nc([N+](=O)[O-])n1 + formyl radical, [CH]=O	4.034
C-H	[CH2]C(=O)Nc1cc(C=O)nc([N+](=O)[O-])n1 + hydrogen atom, [H]	4.253
N-H	CC(=O)[N]c1cc(C=O)nc([N+](=O)[O-])n1 + hydrogen atom, [H]	4.828
C-H	CC(=O)Nc1[c]c(C=O)nc([N+](=O)[O-])n1 + hydrogen atom, [H]	5.105
C-H	CC(=O)Nc1cc([C]=O)nc([N+](=O)[O-])n1 + hydrogen atom, [H]	4.062

## CC(=O)Nc1cc(Cl)nc(CN)n1

bond	radicals formed	enthalpy of homolysis (eV)
C-C	methyl radical, [CH3] + NCc1nc(Cl)cc(N[C]=O)n1	3.886
C-N	acetyl radical, C[C]=O + [NH]c1cc(Cl)nc(CN)n1	3.965
C-N	CC([NH])=O + NCc1n[c]cc(Cl)n1	4.866
C-Cl	CC(=O)Nc1c[c]nc(CN)n1 + chlorine atom, [Cl]	4.029
C-C	CC(=O)Nc1cc(Cl)n[c]n1 + [CH2]N	4.158
C-N	[CH2]c1nc(Cl)cc(NC(C)=O)n1 + amino radical, [NH2]	3.324
C-H	[CH2]C(=O)Nc1cc(Cl)nc(CN)n1 + hydrogen atom, [H]	4.279
N-H	CC(=O)[N]c1cc(Cl)nc(CN)n1 + hydrogen atom, [H]	4.727
C-H	CC(=O)Nc1[c]c(Cl)nc(CN)n1 + hydrogen atom, [H]	5.056
C-H	CC(=O)Nc1cc(Cl)nc([CH]N)n1 + hydrogen atom, [H]	3.291
N-H	CC(=O)Nc1cc(Cl)nc(C[NH])n1 + hydrogen atom, [H]	4.347

## CC(=O)Nc1cc(NC(C)=O)nc(NC(C)=O)n1

bond	radicals formed	enthalpy of homolysis (eV)
C-C	methyl radical, [CH3] + CC(=O)Nc1cc(N[C]=O)nc(NC(C)=O)n1	3.836
C-N	acetyl radical, C[C]=O + CC(=O)Nc1cc([NH])nc(NC(C)=O)n1	3.921
C-N	CC([NH])=O + CC(=O)Nc1c[c]nc(NC(C)=O)n1	4.829
C-N	CC(=O)Nc1cc(NC(C)=O)n[c]n1 + CC([NH])=O	4.870
C-N	CC(=O)Nc1cc(NC(C)=O)nc([NH])n1 + acetyl radical, C[C]=O	3.983
C-C	CC(=O)Nc1cc(NC(C)=O)nc(N[C]=O)n1 + methyl radical, [CH3]	3.810
C-H	[CH2]C(=O)Nc1cc(NC(C)=O)nc(NC(C)=O)n1 + hydrogen atom, [H]	4.247
N-H	CC(=O)[N]c1cc(NC(C)=O)nc(NC(C)=O)n1 + hydrogen atom, [H]	4.525
C-H	CC(=O)Nc1[c]c(NC(C)=O)nc(NC(C)=O)n1 + hydrogen atom, [H]	4.985
N-H	CC(=O)[N]c1nc(NC(C)=O)cc(NC(C)=O)n1 + hydrogen atom, [H]	4.602
C-H	[CH2]C(=O)Nc1nc(NC(C)=O)cc(NC(C)=O)n1 + hydrogen atom, [H]	4.259

## CC(=O)Nc1cc(NC(C)=O)nc(S)n1

bond	radicals formed	enthalpy of homolysis (eV)
C-C	methyl radical, [CH3] + CC(=O)Nc1cc(N[C]=O)nc(S)n1	3.851
C-N	acetyl radical, C[C]=O + CC(=O)Nc1cc([NH])nc(S)n1	3.933
C-N	CC([NH])=O + CC(=O)Nc1c[c]nc(S)n1	4.840
C-S	CC(=O)Nc1cc(NC(C)=O)n[c]n1 + sulfanyl radical, [SH]	3.777
C-H	[CH2]C(=O)Nc1cc(NC(C)=O)nc(S)n1 + hydrogen atom, [H]	4.248
C-H	CC(=O)Nc1[c]c(NC(C)=O)nc(S)n1 + hydrogen atom, [H]	4.962
S-H	CC(=O)Nc1cc(NC(C)=O)nc([S])n1 + hydrogen atom, [H]	3.876

## CC(=O)Nc1cc(S(C)(=O)=O)nc(C2CC2)n1

bond	radicals formed	enthalpy of homolysis (eV)
C-C	methyl radical, [CH3] + CS(=O)(=O)c1cc(N[C]=O)nc(C2CC2)n1	3.888
C-N	acetyl radical, C[C]=O + CS(=O)(=O)c1cc([NH])nc(C2CC2)n1	3.983
C-N	CC([NH])=O + CS(=O)(=O)c1c[c]nc(C2CC2)n1	4.833
C-S	CC(=O)Nc1c[c]nc(C2CC2)n1 + C[S](=O)=O	3.241
C-S	CC(=O)Nc1cc([S](=O)=O)nc(C2CC2)n1 + methyl radical, [CH3]	3.160
C-C	CC(=O)Nc1cc(S(C)(=O)=O)n[c]n1 + [CH]1CC1	4.994
C-H	[CH2]C(=O)Nc1cc(S(C)(=O)=O)nc(C2CC2)n1 + hydrogen atom, [H]	4.250
N-H	CC(=O)[N]c1cc(S(C)(=O)=O)nc(C2CC2)n1 + hydrogen atom, [H]	4.747
C-H	CC(=O)Nc1[c]c(S(C)(=O)=O)nc(C2CC2)n1 + hydrogen atom, [H]	5.109
C-H	[CH2]S(=O)(=O)c1cc(NC(C)=O)nc(C2CC2)n1 + hydrogen atom, [H]	4.544
C-H	CC(=O)Nc1cc(S(C)(=O)=O)nc([C]2CC2)n1 + hydrogen atom, [H]	4.495
C-H	CC(=O)Nc1cc(S(C)(=O)=O)nc(C2[CH]C2)n1 + hydrogen atom, [H]	4.735

## CC(=O)Nc1nc(C)cc(CN)n1

bond	radicals formed	enthalpy of homolysis (eV)
C-C	methyl radical, [CH3] + Cc1cc(CN)nc(N[C]=O)n1	3.826
C-N	acetyl radical, C[C]=O + Cc1cc(CN)nc([NH])n1	3.990
C-N	CC([NH])=O + Cc1cc(CN)n[c]n1	4.873
C-C	CC(=O)Nc1n[c]cc(CN)n1 + methyl radical, [CH3]	4.368
C-C	CC(=O)Nc1n[c]cc(C)n1 + [CH2]N	4.023
C-H	[CH2]C(=O)Nc1nc(C)cc(CN)n1 + hydrogen atom, [H]	4.246
N-H	CC(=O)[N]c1nc(C)cc(CN)n1 + hydrogen atom, [H]	4.626
C-H	[CH2]c1cc(CN)nc(NC(C)=O)n1 + hydrogen atom, [H]	4.019
C-H	CC(=O)Nc1nc(C)[c]c(CN)n1 + hydrogen atom, [H]	5.008
C-H	CC(=O)Nc1nc(C)cc([CH]N)n1 + hydrogen atom, [H]	3.272
N-H	CC(=O)Nc1nc(C)cc(C[NH])n1 + hydrogen atom, [H]	4.319

## CC(=O)Nc1nc(O)cc(C#N)n1

bond	radicals formed	enthalpy of homolysis (eV)
C-C	methyl radical, [CH3] + N#Cc1cc(O)nc(N[C]=O)n1	3.861
C-N	acetyl radical, C[C]=O + N#Cc1cc(O)nc([NH])n1	4.023
C-N	CC([NH])=O + N#Cc1cc(O)n[c]n1	4.945
C-O	CC(=O)Nc1n[c]cc(C#N)n1 + hydroxyl radical, [OH]	5.088
C-C	CC(=O)Nc1n[c]cc(O)n1 + [C]#N	5.413
C-H	[CH2]C(=O)Nc1nc(O)cc(C#N)n1 + hydrogen atom, [H]	4.250
N-H	CC(=O)[N]c1nc(O)cc(C#N)n1 + hydrogen atom, [H]	4.702
O-H	CC(=O)Nc1nc([O])cc(C#N)n1 + hydrogen atom, [H]	4.529
C-H	CC(=O)Nc1nc(O)[c]c(C#N)n1 + hydrogen atom, [H]	5.158